Computed reaction thermochemistry (gas phase, 298.15 K, ±2 kJ/mol)

reaction	type	ΔH (kJ/mol)	ΔG (kJ/mol)
CSC(Br)CN ⇌ CSC=CN + Br	reverse of the addition of hydrogen bromide to the C=C bond	42	-3
CSCC(N)Br ⇌ CSC=CN + Br	reverse of the addition of hydrogen bromide to the C=C bond	61	16
CSC(Cl)CN(C)C ⇌ CSC=CN(C)C + Cl	reverse of the addition of hydrogen chloride to the C=C bond	34	-13
CSC(O)CN(C)C ⇌ CSC=CN(C)C + O	reverse of the addition of water to the C=C bond	28	-22
CSC(Cl)Cc1ccc(C(F)(F)F)cc1 ⇌ CSC=Cc1ccc(C(F)(F)F)cc1 + Cl	reverse of the addition of hydrogen chloride to the C=C bond	47	0
FC(F)(F)c1ccc(C=CSCCl)cc1 + Cl ⇌ CSC=Cc1ccc(C(F)(F)F)cc1 + ClCl	reverse of the chlorination of a saturated carbon	110	106
CC=C[Si](C)(C)C + CO ⇌ C[Si](C)(C)C=CCO + C	reverse of the exchange of groups with methane	-20	-11
C[Si](C)(C)C1CC=CCC1CO ⇌ C[Si](C)(C)C=CCO + C=CC=C	reverse of the Diels-Alder reaction with 1,3-butadiene	151	84